Computed positions (bohr), relaxed molecules. Atoms in the order of the SMILES, hydrogens last

COC/C=C/C=N/COC

C1: at (7.059, -2.861, 1.171)
O2: at (5.569, -4.893, 2.048)
C3: at (3.389, -4.061, 3.353)
C4: at (1.504, -2.830, 1.641)
C5: at (0.587, -0.502, 1.994)
C6: at (-1.267, 0.625, 0.300)
N7: at (-2.086, 2.853, 0.712)
C8: at (-3.893, 3.918, -0.994)
O9: at (-4.558, 2.300, -3.000)
C10: at (-6.330, 3.460, -4.616)
H11: at (8.725, -3.677, 0.298)
H12: at (7.636, -1.640, 2.738)
H13: at (6.050, -1.714, -0.219)
H14: at (3.912, -2.757, 4.876)
H15: at (2.580, -5.756, 4.197)
H16: at (0.881, -3.937, 0.029)
H17: at (1.200, 0.647, 3.575)
H18: at (-1.900, -0.499, -1.304)
H19: at (-5.580, 4.412, 0.103)
H20: at (-3.087, 5.675, -1.743)
H21: at (-6.764, 2.121, -6.109)
H22: at (-8.068, 3.934, -3.601)
H23: at (-5.559, 5.186, -5.453)

CC(C)(C)[C@](N)(O)CCC#N

C1: at (-4.154, 0.650, 1.804)
C2: at (-2.020, 0.981, -0.119)
C3: at (-1.545, 3.810, -0.471)
C4: at (-2.880, -0.155, -2.637)
C5: at (0.409, -0.359, 0.872)
N6: at (-0.062, -3.065, 1.002)
O7: at (0.982, 0.434, 3.367)
C8: at (2.756, 0.403, -0.653)
C9: at (5.162, -1.005, 0.126)
C10: at (5.326, -3.558, -0.926)
N11: at (5.432, -5.562, -1.789)
H12: at (-3.777, 1.712, 3.529)
H13: at (-4.431, -1.332, 2.278)
H14: at (-5.908, 1.380, 1.008)
H15: at (-0.694, 4.626, 1.218)
H16: at (-3.338, 4.765, -0.810)
H17: at (-0.323, 4.200, -2.081)
H18: at (-1.391, -0.131, -4.059)
H19: at (-4.452, 0.951, -3.377)
H20: at (-3.547, -2.090, -2.410)
H21: at (-0.330, -3.821, -0.733)
H22: at (1.448, -3.955, 1.764)
H23: at (-0.259, -0.334, 4.450)
H24: at (3.092, 2.406, -0.338)
H25: at (2.415, 0.133, -2.665)
H26: at (6.816, 0.029, -0.528)
H27: at (5.276, -1.114, 2.180)

CC(=O)N(C)CC(F)(F)F

C1: at (4.530, -0.906, -0.226)
C2: at (1.829, -1.806, -0.367)
O3: at (1.279, -3.832, -1.306)
N4: at (0.026, -0.237, 0.650)
C5: at (0.589, 2.228, 1.714)
C6: at (-2.574, -1.005, 0.449)
C7: at (-3.960, 0.341, -1.662)
F8: at (-2.841, 0.018, -3.890)
F9: at (-4.095, 2.842, -1.250)
F10: at (-6.328, -0.515, -1.843)
H11: at (5.174, -0.830, 1.729)
H12: at (4.753, 0.969, -1.043)
H13: at (5.681, -2.251, -1.258)
H14: at (0.578, 3.717, 0.290)
H15: at (2.413, 2.209, 2.650)
H16: at (-0.842, 2.681, 3.119)
H17: at (-3.585, -0.607, 2.199)
H18: at (-2.629, -3.018, 0.047)

CC(=O)Nc1ccc(P(C)C)o1

C1: at (3.488, -4.932, 5.619)
C2: at (1.372, -3.088, 5.133)
O3: at (-0.112, -2.428, 6.752)
N4: at (1.280, -2.162, 2.713)
C5: at (-0.441, -0.379, 1.880)
C6: at (-2.385, 0.894, 2.968)
C7: at (-3.376, 2.451, 0.989)
C8: at (-1.988, 2.030, -1.131)
P9: at (-2.205, 3.363, -4.248)
C10: at (1.080, 4.406, -4.687)
C11: at (-2.108, 0.458, -6.151)
O12: at (-0.139, 0.249, -0.576)
H13: at (4.188, -5.817, 3.900)
H14: at (5.039, -3.928, 6.527)
H15: at (2.812, -6.373, 6.913)
H16: at (2.542, -2.771, 1.431)
H17: at (-2.995, 0.716, 4.892)
H18: at (-4.942, 3.743, 1.117)
H19: at (1.327, 5.022, -6.637)
H20: at (2.425, 2.900, -4.277)
H21: at (1.456, 6.006, -3.452)
H22: at (-3.861, -0.586, -5.898)
H23: at (-1.942, 0.971, -8.139)
H24: at (-0.520, -0.745, -5.633)

O=C(C[C@H]1CO1)O/N=C\C1CCC1

O1: at (0.933, 4.827, 1.393)
C2: at (0.311, 2.746, 2.032)
C3: at (-1.027, 2.125, 4.463)
C4: at (-1.457, 4.481, 5.980)
C5: at (-3.819, 5.883, 5.789)
O6: at (-3.336, 4.264, 7.905)
O7: at (0.867, 0.803, 0.419)
N8: at (0.067, -1.596, 1.313)
C9: at (0.670, -3.277, -0.308)
C10: at (1.953, -2.862, -2.773)
C11: at (0.430, -1.565, -4.920)
C12: at (1.724, -3.388, -6.795)
C13: at (2.339, -5.143, -4.547)
H14: at (0.091, 0.755, 5.520)
H15: at (-2.817, 1.195, 4.053)
H16: at (0.219, 5.506, 6.550)
H17: at (-5.270, 5.215, 4.509)
H18: at (-3.845, 7.881, 6.217)
H19: at (0.105, -5.168, 0.251)
H20: at (3.714, -1.836, -2.471)
H21: at (-1.582, -1.970, -4.741)
H22: at (0.698, 0.456, -5.155)
H23: at (0.584, -4.157, -8.320)
H24: at (3.433, -2.557, -7.582)
H25: at (4.165, -6.083, -4.513)
H26: at (0.851, -6.541, -4.270)

O[C@H]([SiH3])[C@H](O)Cc1ccc(Cl)cc1

O1: at (5.484, 3.345, 2.723)
C2: at (4.449, 0.894, 2.284)
Si3: at (6.902, -0.817, 0.332)
C4: at (1.876, 1.131, 1.039)
O5: at (0.440, 2.702, 2.698)
C6: at (0.573, -1.416, 0.652)
C7: at (-2.009, -1.095, -0.492)
C8: at (-4.148, -0.852, 1.029)
C9: at (-6.522, -0.437, -0.021)
C10: at (-6.752, -0.265, -2.628)
Cl11: at (-9.697, 0.252, -3.956)
C12: at (-4.656, -0.508, -4.188)
C13: at (-2.300, -0.917, -3.108)
H14: at (4.129, 4.347, 3.410)
H15: at (4.171, -0.093, 4.090)
H16: at (6.297, -3.541, 0.191)
H17: at (6.911, 0.237, -2.251)
H18: at (9.393, -0.484, 1.521)
H19: at (2.094, 2.085, -0.785)
H20: at (-1.121, 3.129, 1.878)
H21: at (1.733, -2.595, -0.580)
H22: at (0.432, -2.360, 2.479)
H23: at (-3.960, -0.997, 3.058)
H24: at (-8.175, -0.255, 1.160)
H25: at (-4.875, -0.380, -6.213)
H26: at (-0.664, -1.110, -4.321)